Computed isomers of C13H26N2O3 (isolated molecules, 298.15 K, ±0.03 eV)

isomer: enthalpy above the lowest of these (eV)
CC[C@H]([C@@H]1NCCO1)[C@](C)(CC(=O)O)CN(C)C: 0.000
CN[C@]1(CO[C@H]2CCCCOCC2)CNCOC1: 1.491
CCO[C@H]1CCC[C@]1(CCO)O[C@H]1CCN[C@@H]1N: 0.610